# Conformers (calculated, isolated molecules, atoms numbered as in the SMILES, hydrogens last, machine-learned potential, ±0.1 kcal/mol)

## C#CC[C@@H]1C(=O)NC(=O)[C@@H]1[Si](C)(C)C

conformer,shape,energy above the lowest (kcal/mol)
1,C2-C3-C4-C5 -165°; C8-C10-Si11-C12 178°,0.00
2,C2-C3-C4-C5 56°; C8-C10-Si11-C12 -164°,1.30
3,C2-C3-C4-C5 -72°; C8-C10-Si11-C12 62°,2.57
4,C2-C3-C4-C5 -162°; C8-C10-Si11-C12 51°,3.02

## C#CC[C@@H]1C(=O)NC(=O)[C@H]1[Si](C)(C)C

conformer,shape,energy above the lowest (kcal/mol)
1,C2-C3-C4-C5 -179°; C8-C10-Si11-C12 -64°,0.00
2,C2-C3-C4-C5 64°; C8-C10-Si11-C12 53°,0.01
3,C2-C3-C4-C5 -67°; C8-C10-Si11-C12 175°,2.84

## C#CC[C@@H]1C(=O)NC(=O)[C@H]1c1ccc(C)cc1

conformer,shape,energy above the lowest (kcal/mol)
1,C2-C3-C4-C5 66°; C8-C10-C11-C12 43°,0.00
2,C2-C3-C4-C5 -179°; C8-C10-C11-C12 57°,0.94
3,C2-C3-C4-C5 -179°; C8-C10-C11-C12 -128°,0.94
4,C2-C3-C4-C5 -74°; C8-C10-C11-C12 48°,3.13
5,C2-C3-C4-C5 -73°; C8-C10-C11-C12 -135°,3.15

## C=C(C)[C@@H]1C(=O)NC(=O)[C@@H]1C

conformer,shape,energy above the lowest (kcal/mol)
1,C1-C2-C4-C5 -135°,0.00
2,C1-C2-C4-C5 17°,0.74
3,C1-C2-C4-C5 76°,1.78